A relaxed molecule, computed positions (Å). Atoms in the order of the SMILES, hydrogens last

**CO[C@](O)(Cc1cccs1)[C@@H]1CO1**

atom,x (Å),y (Å),z (Å)
C1,-2.346,-1.462,-0.355
O2,-1.229,-0.842,-0.974
C3,0.029,-1.235,-0.484
O4,0.195,-2.627,-0.563
C5,0.230,-0.863,0.981
C6,0.244,0.611,1.238
C7,1.216,1.312,1.900
C8,0.927,2.699,2.019
C9,-0.268,3.027,1.448
S10,-1.032,1.662,0.751
C11,1.073,-0.575,-1.363
C12,0.734,0.321,-2.460
O13,1.078,-1.053,-2.708
H14,-3.192,-1.280,-1.010
H15,-2.556,-1.021,0.622
H16,-2.192,-2.534,-0.248
H17,0.271,-2.831,-1.504
H18,1.185,-1.277,1.302
H19,-0.542,-1.363,1.568
H20,2.105,0.841,2.293
H21,1.573,3.414,2.504
H22,-0.729,3.997,1.380
H23,2.056,-0.510,-0.910
H24,1.473,1.035,-2.799
H25,-0.304,0.561,-2.627

Aromatic bonds: C6:C7, C6:S10, C7:C8, C8:C9, C9:S10